Calculated vibrations (isolated molecules, harmonic):

O=C(O[C@H]1CC[C@H]2OCCCC[C@H]2C1)c1cccc2snnc12, C17H20N2O3S:

Harmonic vibrations (cm^-1): 10, 23, 41, 62, 81, 106, 124, 154, 161, 201, 203, 211, 248, 259, 294, 302, 335, 356, 360, 377, 400, 422, 448, 469, 490, 492, 504, 517, 556, 600, 607, 624, 635, 669, 744, 773, 779, 789, 793, 803, 825, 831, 870, 882, 896, 915, 931, 939, 944, 961, 969, 981, 991, 1001, 1024, 1044, 1072, 1077, 1080, 1108, 1128, 1148, 1156, 1161, 1176, 1186, 1195, 1213, 1219, 1227, 1250, 1255, 1283, 1291, 1304, 1316, 1328, 1338, 1340, 1348, 1366, 1375, 1378, 1383, 1387, 1389, 1402, 1404, 1407, 1418, 1423, 1437, 1485, 1489, 1490, 1493, 1502, 1502, 1510, 1515, 1610, 1629, 1762, 2994, 2997, 3003, 3017, 3032, 3036, 3038, 3051, 3057, 3059, 3061, 3070, 3084, 3093, 3096, 3105, 3112, 3195, 3210, 3217
Zero-point energy: 9.640 eV
Entropy at 298.15 K (vibrations below 60 cm^-1 counted as 60): 594.3 J/(mol K)
Rotational constants (GHz): 0.491, 0.116, 0.106

O=C(O[C@H]1CC[C@H]2OCCCC[C@@H]2C1)c1cccc2snnc12, C17H20N2O3S:

Harmonic vibrations (cm^-1): 11, 23, 32, 59, 73, 108, 119, 122, 163, 185, 202, 218, 240, 247, 261, 285, 346, 356, 361, 374, 389, 402, 439, 482, 491, 505, 509, 516, 538, 573, 588, 606, 622, 642, 745, 756, 775, 778, 781, 794, 826, 832, 872, 876, 889, 914, 941, 944, 948, 959, 997, 1002, 1007, 1026, 1040, 1064, 1079, 1088, 1108, 1120, 1140, 1149, 1159, 1164, 1173, 1186, 1186, 1212, 1218, 1248, 1255, 1263, 1285, 1290, 1308, 1320, 1329, 1333, 1341, 1350, 1353, 1358, 1377, 1377, 1389, 1392, 1394, 1402, 1414, 1421, 1436, 1437, 1488, 1489, 1494, 1498, 1501, 1504, 1516, 1517, 1608, 1628, 1764, 2950, 3006, 3012, 3018, 3030, 3039, 3040, 3050, 3058, 3060, 3070, 3074, 3081, 3092, 3097, 3103, 3118, 3196, 3211, 3217
Zero-point energy: 9.635 eV
Entropy at 298.15 K (vibrations below 60 cm^-1 counted as 60): 601.1 J/(mol K)
Rotational constants (GHz): 0.598, 0.099, 0.089

O=C(O[C@H]1CC[C@@H]2OCCCC[C@@H]2C1)c1cccc2snnc12, C17H20N2O3S:

Harmonic vibrations (cm^-1): 17, 25, 36, 61, 68, 98, 125, 142, 167, 201, 230, 235, 255, 267, 289, 314, 333, 355, 381, 388, 404, 415, 448, 482, 501, 508, 510, 523, 568, 584, 607, 625, 636, 687, 744, 772, 776, 782, 793, 816, 821, 826, 860, 879, 886, 896, 928, 942, 947, 954, 956, 994, 1000, 1002, 1006, 1056, 1065, 1077, 1085, 1087, 1135, 1138, 1152, 1159, 1181, 1186, 1188, 1212, 1219, 1234, 1244, 1255, 1278, 1298, 1321, 1325, 1327, 1339, 1350, 1371, 1372, 1376, 1378, 1382, 1389, 1398, 1400, 1406, 1409, 1418, 1432, 1436, 1475, 1480, 1483, 1496, 1499, 1501, 1501, 1510, 1609, 1629, 1766, 2985, 3014, 3018, 3021, 3029, 3032, 3038, 3046, 3053, 3065, 3070, 3074, 3085, 3088, 3093, 3096, 3107, 3196, 3210, 3217
Zero-point energy: 9.648 eV
Entropy at 298.15 K (vibrations below 60 cm^-1 counted as 60): 592.6 J/(mol K)
Rotational constants (GHz): 0.464, 0.139, 0.117

CC/C=C\[C@H](O)CCO, C7H14O2:

Harmonic vibrations (cm^-1): 25, 37, 57, 153, 177, 204, 238, 265, 314, 339, 386, 446, 505, 518, 555, 592, 778, 801, 845, 879, 920, 957, 1010, 1032, 1058, 1077, 1096, 1100, 1115, 1173, 1212, 1244, 1272, 1297, 1310, 1328, 1348, 1362, 1396, 1413, 1420, 1455, 1462, 1471, 1497, 1506, 1515, 1520, 1710, 2983, 3033, 3039, 3039, 3043, 3091, 3093, 3094, 3118, 3121, 3133, 3156, 3793, 3840
Zero-point energy: 5.577 eV
Entropy at 298.15 K (vibrations below 60 cm^-1 counted as 60): 430.1 J/(mol K)
Rotational constants (GHz): 3.268, 0.691, 0.633

Oc1cncc(S)c1, C5H5NOS:

Harmonic vibrations (cm^-1): 129, 179, 227, 229, 346, 412, 423, 459, 548, 576, 685, 710, 868, 903, 918, 921, 952, 1036, 1121, 1191, 1197, 1282, 1306, 1354, 1465, 1501, 1614, 1642, 2715, 3149, 3172, 3200, 3835
Zero-point energy: 2.496 eV
Entropy at 298.15 K (vibrations below 60 cm^-1 counted as 60): 354.6 J/(mol K)
Rotational constants (GHz): 3.536, 1.225, 0.910

NC(=O)[C@H]1C[N@@]1[SiH3], C3H8N2OSi:

Harmonic vibrations (cm^-1): 56, 132, 173, 204, 236, 272, 322, 431, 570, 604, 637, 704, 735, 774, 801, 926, 941, 970, 988, 1006, 1025, 1081, 1114, 1131, 1156, 1296, 1337, 1455, 1512, 1630, 1761, 2238, 2260, 2280, 3101, 3135, 3199, 3613, 3753
Zero-point energy: 3.072 eV
Entropy at 298.15 K (vibrations below 60 cm^-1 counted as 60): 371.9 J/(mol K)
Rotational constants (GHz): 3.951, 1.675, 1.341